Computed geometry and vibrations (isolated molecules, Å, at the energy minimum)

CC(=O)C/C=N/COC(C)=O, C7H11NO3

Vibrational wavenumbers, cm⁻¹: 26, 36, 53, 70, 90, 107, 152, 166, 237, 278, 330, 376, 408, 457, 530, 550, 607, 621, 682, 789, 859, 888, 949, 985, 1010, 1042, 1074, 1082, 1092, 1109, 1153, 1202, 1267, 1277, 1291, 1308, 1394, 1405, 1408, 1437, 1464, 1474, 1480, 1486, 1487, 1504, 1717, 1779, 1798, 3028, 3034, 3040, 3062, 3068, 3111, 3129, 3138, 3143, 3166, 3183
Zero-point energy: 111.6 kcal/mol
Entropy at 298.15 K (vibrations below 60 cm^-1 counted as 60): 471.5 J/(mol K)
Rotational constants (GHz): 1.996, 0.588, 0.490

22
C7H11NO3
C -0.25 -2.28 0.78
C -1.73 -2.05 0.92
O -2.55 -2.93 0.79
C -2.17 -0.62 1.25
C -1.63 0.35 0.24
N -0.76 1.22 0.56
C -0.31 2.08 -0.51
O 1.11 2.06 -0.57
C 1.65 0.94 -1.10
C 3.14 0.98 -1.02
O 0.99 0.05 -1.56
H 0.10 -1.79 -0.12
H -0.05 -3.35 0.73
H 0.28 -1.83 1.62
H -1.78 -0.35 2.23
H -3.25 -0.61 1.26
H -2.00 0.25 -0.78
H -0.72 1.79 -1.49
H -0.57 3.11 -0.28
H 3.52 1.87 -1.52
H 3.44 1.04 0.03
H 3.55 0.09 -1.47

CC(=O)C/C=N\COC(C)=O, C7H11NO3

Vibrational wavenumbers, cm⁻¹: 19, 50, 63, 83, 92, 98, 162, 182, 234, 300, 369, 373, 426, 484, 516, 570, 609, 625, 702, 759, 857, 880, 909, 970, 1012, 1022, 1042, 1073, 1084, 1106, 1118, 1206, 1244, 1276, 1291, 1325, 1400, 1406, 1416, 1438, 1471, 1474, 1481, 1487, 1488, 1492, 1711, 1775, 1800, 3038, 3053, 3060, 3068, 3112, 3113, 3123, 3128, 3144, 3164, 3183
Zero-point energy: 111.7 kcal/mol
Entropy at 298.15 K (vibrations below 60 cm^-1 counted as 60): 466.5 J/(mol K)
Rotational constants (GHz): 1.878, 0.660, 0.583

22
C7H11NO3
C -0.75 -1.41 2.04
C 0.28 -2.05 1.15
O 0.06 -3.05 0.51
C 1.65 -1.38 1.09
C 1.61 0.12 1.11
N 1.28 0.88 0.14
C 0.92 0.28 -1.11
O 0.14 1.20 -1.87
C -1.12 1.36 -1.41
C -1.85 2.41 -2.20
O -1.58 0.74 -0.49
H -1.58 -2.10 2.19
H -1.12 -0.51 1.54
H -0.32 -1.12 2.99
H 2.20 -1.73 1.97
H 2.16 -1.77 0.21
H 1.87 0.62 2.04
H 0.35 -0.65 -1.01
H 1.81 0.11 -1.72
H -2.89 2.42 -1.92
H -1.40 3.38 -1.98
H -1.74 2.22 -3.26

CO[C@H]1CNC[C@H](CNc2c(B(O)O)ncc3cc(Cl)ccc23)C1, C16H21BClN3O3

Vibrational wavenumbers, cm⁻¹: 16, 22, 42, 48, 53, 78, 85, 107, 117, 136, 148, 166, 204, 222, 236, 250, 264, 273, 298, 324, 331, 351, 369, 393, 409, 424, 439, 454, 504, 512, 528, 536, 545, 558, 568, 619, 637, 661, 712, 720, 734, 741, 762, 787, 808, 835, 848, 855, 883, 885, 887, 899, 920, 936, 938, 963, 982, 995, 1019, 1031, 1069, 1080, 1082, 1104, 1123, 1131, 1133, 1142, 1158, 1168, 1175, 1184, 1189, 1204, 1222, 1234, 1254, 1276, 1289, 1301, 1331, 1334, 1345, 1361, 1377, 1379, 1391, 1392, 1394, 1399, 1412, 1419, 1431, 1455, 1474, 1475, 1479, 1486, 1497, 1505, 1507, 1514, 1521, 1524, 1535, 1616, 1619, 1662, 2970, 2979, 2990, 2998, 3010, 3021, 3035, 3056, 3071, 3076, 3100, 3104, 3135, 3153, 3199, 3204, 3218, 3520, 3532, 3724, 3850
Zero-point energy: 232.1 kcal/mol
Entropy at 298.15 K (vibrations below 60 cm^-1 counted as 60): 651.4 J/(mol K)
Rotational constants (GHz): 0.271, 0.119, 0.087

45
C16H21BClN3O3
C -0.30 -2.27 4.55
O -1.48 -1.93 3.86
C -1.65 -2.63 2.64
C -3.04 -2.28 2.14
N -3.18 -0.88 1.76
C -2.17 -0.48 0.79
C -0.74 -0.77 1.22
C 0.27 -0.39 0.15
N 0.28 1.06 -0.06
C 1.08 1.52 -1.12
C 2.24 2.24 -0.91
B 2.85 2.64 0.48
O 2.25 2.30 1.66
O 4.01 3.35 0.49
N 3.02 2.69 -1.96
C 2.67 2.42 -3.18
C 1.48 1.71 -3.51
C 1.10 1.49 -4.86
C -0.09 0.87 -5.13
Cl -0.56 0.58 -6.76
C -0.96 0.47 -4.09
C -0.60 0.68 -2.78
C 0.64 1.28 -2.46
C -0.61 -2.24 1.59
H -0.37 -1.82 5.54
H -0.20 -3.35 4.65
H 0.59 -1.88 4.05
H -1.59 -3.71 2.83
H -3.27 -2.89 1.27
H -3.77 -2.50 2.92
H -3.08 -0.31 2.59
H -2.29 0.58 0.57
H -2.37 -1.03 -0.14
H -0.53 -0.17 2.12
H 1.27 -0.74 0.45
H 0.02 -0.89 -0.78
H 0.58 1.50 0.80
H 2.74 2.63 2.41
H 4.27 3.49 -0.43
H 3.32 2.76 -3.98
H 1.75 1.81 -5.66
H -1.91 0.03 -4.34
H -1.28 0.41 -1.99
H 0.40 -2.47 1.94
H -0.78 -2.86 0.70

CO[C@H]1CNC[C@@H](CNc2c(B(O)O)ncc3cc(Cl)ccc23)C1, C16H21BClN3O3

Vibrational wavenumbers, cm⁻¹: 12, 30, 31, 53, 65, 79, 87, 125, 131, 139, 146, 172, 197, 220, 228, 248, 268, 277, 297, 314, 331, 366, 382, 402, 411, 440, 445, 460, 488, 492, 505, 515, 543, 547, 560, 569, 611, 632, 651, 698, 721, 745, 760, 777, 793, 802, 847, 880, 887, 896, 897, 916, 928, 937, 948, 989, 993, 1005, 1015, 1029, 1075, 1081, 1107, 1110, 1126, 1134, 1150, 1157, 1173, 1180, 1182, 1187, 1189, 1202, 1229, 1235, 1258, 1276, 1280, 1306, 1312, 1318, 1331, 1339, 1379, 1384, 1390, 1395, 1399, 1409, 1411, 1430, 1432, 1453, 1476, 1479, 1487, 1489, 1502, 1503, 1509, 1515, 1519, 1522, 1542, 1615, 1617, 1660, 2920, 2955, 2983, 2999, 3010, 3019, 3022, 3061, 3073, 3093, 3102, 3111, 3138, 3156, 3199, 3206, 3223, 3546, 3549, 3716, 3848
Zero-point energy: 232.0 kcal/mol
Entropy at 298.15 K (vibrations below 60 cm^-1 counted as 60): 647.9 J/(mol K)
Rotational constants (GHz): 0.305, 0.127, 0.106

45
C16H21BClN3O3
C -2.84 -2.72 0.50
O -3.50 -1.52 0.15
C -2.89 -0.85 -0.94
C -3.84 0.26 -1.34
N -3.26 0.98 -2.47
C -2.01 1.63 -2.11
C -0.98 0.58 -1.73
C 0.35 1.22 -1.37
N 1.41 0.23 -1.16
C 1.82 -0.10 0.13
C 1.86 -1.42 0.57
B 1.47 -2.69 -0.26
O 1.55 -3.90 0.34
O 1.04 -2.60 -1.55
N 2.26 -1.75 1.84
C 2.61 -0.81 2.68
C 2.66 0.57 2.32
C 3.12 1.54 3.23
C 3.25 2.84 2.82
Cl 3.81 4.05 3.91
C 2.96 3.21 1.49
C 2.49 2.28 0.60
C 2.30 0.93 1.00
C -1.53 -0.27 -0.58
H -3.47 -3.22 1.23
H -2.72 -3.37 -0.37
H -1.86 -2.55 0.95
H -2.78 -1.55 -1.78
H -4.79 -0.17 -1.64
H -4.00 0.90 -0.46
H -3.92 1.66 -2.81
H -2.13 2.33 -1.27
H -1.66 2.21 -2.97
H -0.83 -0.07 -2.60
H 0.22 1.81 -0.46
H 0.65 1.91 -2.16
H 1.25 -0.60 -1.71
H 1.87 -3.75 1.25
H 0.86 -3.47 -1.92
H 2.88 -1.11 3.68
H 3.38 1.26 4.24
H 3.12 4.24 1.18
H 2.31 2.56 -0.42
H -0.82 -1.07 -0.34
H -1.64 0.35 0.31

CN(OCOc1cccnc1)c1ccc(/C=C\NC(C)(C)C)cc1, C19H25N3O2

Vibrational wavenumbers, cm⁻¹: 24, 27, 42, 50, 59, 60, 72, 89, 114, 128, 149, 186, 203, 209, 226, 244, 257, 268, 277, 279, 308, 338, 347, 353, 366, 414, 416, 420, 439, 455, 462, 495, 506, 519, 540, 565, 581, 619, 639, 646, 679, 694, 719, 729, 743, 766, 807, 809, 815, 827, 851, 863, 873, 910, 929, 944, 947, 953, 962, 970, 984, 990, 1002, 1033, 1034, 1049, 1052, 1057, 1074, 1086, 1090, 1124, 1126, 1136, 1146, 1165, 1187, 1198, 1221, 1228, 1247, 1265, 1267, 1275, 1279, 1284, 1314, 1327, 1330, 1340, 1368, 1399, 1402, 1423, 1431, 1432, 1441, 1444, 1464, 1482, 1486, 1488, 1490, 1494, 1506, 1508, 1512, 1518, 1520, 1525, 1551, 1612, 1624, 1637, 1652, 1690, 3015, 3030, 3035, 3042, 3055, 3109, 3109, 3110, 3114, 3117, 3124, 3128, 3136, 3148, 3169, 3172, 3175, 3188, 3195, 3198, 3198, 3201, 3203, 3212, 3536
Zero-point energy: 260.1 kcal/mol
Entropy at 298.15 K (vibrations below 60 cm^-1 counted as 60): 667.0 J/(mol K)
Rotational constants (GHz): 0.421, 0.162, 0.138

49
C19H25N3O2
C 1.53 1.94 4.61
N 0.32 1.91 3.79
O 0.44 3.07 2.92
C -0.82 3.63 2.76
O -1.73 2.79 2.10
C -1.45 2.42 0.81
C -2.30 1.47 0.26
C -2.07 1.07 -1.05
C -1.02 1.64 -1.75
N -0.19 2.54 -1.22
C -0.40 2.91 0.04
C 0.27 0.74 2.95
C 1.14 0.56 1.88
C 1.02 -0.55 1.06
C 0.02 -1.51 1.29
C -0.17 -2.68 0.44
C 0.15 -2.82 -0.87
N 0.76 -1.89 -1.69
C 0.64 -2.01 -3.15
C -0.82 -1.93 -3.61
C 1.44 -0.86 -3.74
C 1.26 -3.33 -3.60
C -0.82 -1.33 2.40
C -0.70 -0.21 3.21
H 2.44 1.94 3.99
H 1.52 2.83 5.23
H 1.53 1.06 5.24
H -1.28 3.82 3.73
H -0.65 4.55 2.21
H -3.10 1.06 0.86
H -2.71 0.33 -1.52
H -0.83 1.37 -2.78
H 0.31 3.62 0.45
H 1.90 1.30 1.67
H 1.73 -0.69 0.26
H -0.65 -3.53 0.89
H -0.05 -3.77 -1.34
H 0.64 -0.93 -1.38
H -0.89 -2.03 -4.69
H -1.25 -0.97 -3.32
H -1.41 -2.73 -3.15
H 1.06 0.10 -3.38
H 2.49 -0.94 -3.45
H 1.37 -0.86 -4.83
H 1.28 -3.37 -4.69
H 2.28 -3.42 -3.23
H 0.68 -4.19 -3.26
H -1.58 -2.06 2.60
H -1.38 -0.05 4.04

Cc1ccc(CC(=S)C(F)(F)F)cc1, C10H9F3S

Vibrational wavenumbers, cm⁻¹: 15, 21, 32, 55, 70, 142, 197, 227, 241, 316, 321, 378, 396, 413, 450, 495, 517, 554, 594, 650, 681, 717, 766, 778, 830, 851, 853, 904, 964, 986, 1006, 1033, 1042, 1065, 1132, 1170, 1190, 1205, 1214, 1221, 1245, 1298, 1309, 1325, 1346, 1371, 1418, 1445, 1488, 1497, 1502, 1554, 1625, 1663, 3040, 3066, 3106, 3125, 3130, 3170, 3172, 3186, 3190
Zero-point energy: 105.7 kcal/mol
Entropy at 298.15 K (vibrations below 60 cm^-1 counted as 60): 488.5 J/(mol K)
Rotational constants (GHz): 1.184, 0.342, 0.301

23
C10H9F3S
C -2.40 2.64 -1.29
C -1.31 1.70 -0.86
C -1.07 0.51 -1.55
C -0.05 -0.35 -1.17
C 0.77 -0.04 -0.09
C 1.89 -0.97 0.34
C 1.53 -1.72 1.60
S 1.77 -1.18 3.10
C 0.90 -3.08 1.35
F -0.13 -2.98 0.50
F 0.47 -3.69 2.44
F 1.81 -3.88 0.77
C 0.54 1.15 0.61
C -0.49 2.00 0.23
H -3.25 2.09 -1.71
H -2.04 3.32 -2.05
H -2.76 3.23 -0.45
H -1.70 0.25 -2.39
H 0.11 -1.27 -1.71
H 2.11 -1.67 -0.46
H 2.79 -0.39 0.55
H 1.17 1.40 1.46
H -0.65 2.92 0.78